## Acidities, computed (gas phase, 298.15 K, ±0.6 kcal/mol)

### CSc1cccc2cc(C=O)[nH]c12

ion formed: atom, deprotonation enthalpy (kcal/mol)
- CSc1cccc2cc(C=O)[n-]c12: N, 337.0

### CSc1cccc2cc(Cc3ccccc3)[nH]c12

- CSc1cccc2cc(Cc3ccccc3)[n-]c12: N, 343.5

### CSc1cccc2cc(N)[nH]c12

- CSc1cccc2cc(N)[n-]c12: N, 343.4
- CSc1cccc2cc([NH-])[nH]c12: N, 351.8

### CSc1cccc2cc(OC(C)=O)[nH]c12

- CSc1cccc2cc(OC(C)=O)[n-]c12: N, 335.3
- [CH2-]C(=O)Oc1cc2cccc(SC)c2[nH]1: C, 349.4

### CSc1cccc2cc(S)[nH]c12

- CSc1cccc2cc([S-])[nH]c12: S, 328.4
- CSc1cccc2cc(S)[n-]c12: N, 339.7

### CSc1cccc2cc([N+](=O)[O-])[nH]c12

- CSc1cccc2cc([N+](=O)[O-])[n-]c12: N, 329.3

### Cc1cc2cccc(-c3ccccc3)c2[nH]1

- Cc1cc2cccc(-c3ccccc3)c2[n-]1: N, 346.6

### Cc1cc2cccc(C(N)=O)c2[nH]1

- Cc1cc2cccc(C(N)=O)c2[n-]1: N, 339.1
- Cc1cc2cccc(C([NH-])=O)c2[nH]1: N, 349.1

### Cc1cc2cccc(C3CC3)c2[nH]1

- Cc1cc2cccc(C3CC3)c2[n-]1: N, 348.6

### Cc1cc2cccc(F)c2[nH]1

- Cc1cc2cccc(F)c2[n-]1: N, 346.9

### Cc1cc2cccc(N(C)C)c2[nH]1

- Cc1cc2cccc(N(C)C)c2[n-]1: N, 349.8

### Cc1cc2cccc(N)c2[nH]1

- Cc1cc2cccc(N)c2[n-]1: N, 347.4
- Cc1cc2cccc([NH-])c2[nH]1: N, 362.4